# Geometry, computed (isolated molecules, Å, at the energy minimum)

## O=C[C@@H]1CNCCC[C@@H]1NC(=O)N1CCCNC1, C12H22N4O2

40
O=C[C@@H]1CNCCC[C@@H]1NC(=O)N1CCCNC1
H -2.27 1.15 -3.30
O -0.07 -2.34 0.87
O 1.01 -2.46 -2.38
C 1.88 -1.35 2.48
H -0.68 -3.27 -1.65
N 3.23 -0.85 2.58
C -1.71 -0.90 -0.73
C 2.38 1.45 2.18
C -2.89 1.36 -1.24
C -0.08 0.07 -2.52
H -0.52 0.61 -0.01
H 0.49 0.93 3.07
N 1.03 -0.50 1.64
H -1.73 -1.31 -2.81
C 0.03 -1.12 0.94
H 1.87 -2.34 2.06
H -1.97 -1.89 -0.35
C 3.26 0.53 3.03
H -3.59 -0.22 0.02
H 0.37 1.48 1.41
H 2.35 2.45 2.60
N -0.57 1.37 -2.05
C 0.97 0.88 2.09
H -3.88 1.75 -1.46
C -1.96 1.68 -2.40
H 1.47 -1.38 3.49
H -0.00 0.03 -3.61
H 2.91 0.55 4.06
H 0.04 2.08 -2.41
H 3.68 -0.93 1.67
H -2.52 1.91 -0.36
C -0.95 -1.10 -2.06
H -3.59 -0.62 -1.69
C -0.13 -2.38 -2.01
N -0.86 -0.29 0.29
H 4.30 0.88 3.03
H 2.80 1.52 1.17
C -3.01 -0.12 -0.90
H 0.92 -0.07 -2.12
H -2.02 2.75 -2.62

Rotational constants (GHz): 0.656, 0.276, 0.243

## O=C[C@@H]1CNCN1, C4H8N2O

15
O=C[C@@H]1CNCN1
H 1.49 1.58 1.26
N 1.32 0.54 -0.58
C -0.92 -1.64 0.37
C -0.90 -0.19 -0.03
C 0.76 1.37 0.49
H -1.90 0.09 -0.36
O -0.38 -2.07 1.36
H -1.43 -2.32 -0.34
H 0.34 -0.92 -1.75
H -0.10 0.06 1.79
H 0.43 2.31 0.04
H -0.27 0.73 -1.91
N -0.41 0.67 1.04
C 0.12 0.00 -1.21
H 1.84 -0.22 -0.16

Rotational constants (GHz): 4.910, 2.250, 1.993